## Bonds broken and formed (calculated, isolated molecules, 298.15 K, bond dissociation enthalpies in kcal/mol, ±0.5 kcal/mol)

NC1C(F)CC1NO + chlorine, ClCl → hydrogen chloride, Cl + NC1(Cl)C(F)CC1NO; broken H-C in NC1C(F)CC1NO 91.8, Cl-Cl in chlorine, ClCl 57.8; formed H-Cl in hydrogen chloride, Cl 103.0, C-Cl in NC1(Cl)C(F)CC1NO 80.3; ΔH 149.6 - 183.3 = -33.7 kcal/mol

NC1CC(C(=O)O)CN1 + hydrogen bromide, Br → NBr + O=C(O)C1CCNC1; broken N-C in NC1CC(C(=O)O)CN1 84.0, Br-H in hydrogen bromide, Br 87.2; formed N-Br in NBr 52.1, C-H in O=C(O)C1CCNC1 91.9; ΔH 171.2 - 144.0 = 27.2 kcal/mol